# Vibrations, calculated (isolated molecules, harmonic)

## C=C[C@H](C)C1(C(C)(C)C)CCNCC1, C13H25N

Frequencies (harmonic, cm-1): 78, 94, 121, 142, 168, 214, 222, 236, 261, 279, 296, 321, 329, 334, 342, 354, 370, 378, 396, 418, 439, 460, 506, 516, 574, 594, 628, 714, 800, 811, 828, 838, 903, 926, 931, 939, 946, 952, 960, 963, 994, 995, 1034, 1036, 1045, 1052, 1056, 1087, 1107, 1154, 1178, 1188, 1195, 1218, 1244, 1253, 1260, 1283, 1308, 1325, 1336, 1346, 1358, 1365, 1375, 1397, 1401, 1404, 1408, 1413, 1433, 1461, 1475, 1483, 1493, 1497, 1498, 1500, 1505, 1509, 1514, 1516, 1522, 1523, 1533, 1683, 3026, 3033, 3034, 3036, 3040, 3041, 3045, 3053, 3068, 3078, 3083, 3088, 3093, 3100, 3103, 3107, 3119, 3119, 3128, 3136, 3146, 3150, 3154, 3229, 3495
Zero-point energy: 9.872 eV
Entropy at 298.15 K (vibrations below 60 cm^-1 counted as 60): 491.0 J/(mol K)
Rotational constants (GHz): 0.778, 0.654, 0.531

## C=C[C@H](C)[C@]1(O)C[C@H](C=O)O[C@](N)(NN)C1, C10H19N3O3

Frequencies (harmonic, cm-1): 50, 70, 84, 112, 117, 145, 155, 175, 220, 230, 252, 271, 282, 323, 330, 340, 352, 358, 384, 400, 453, 469, 482, 507, 521, 550, 579, 662, 698, 727, 744, 794, 839, 850, 871, 882, 904, 927, 936, 955, 969, 992, 1012, 1026, 1040, 1043, 1057, 1070, 1088, 1108, 1138, 1160, 1181, 1193, 1196, 1230, 1260, 1283, 1317, 1319, 1328, 1335, 1350, 1364, 1368, 1389, 1393, 1416, 1422, 1456, 1462, 1466, 1483, 1501, 1510, 1520, 1658, 1665, 1688, 1796, 2915, 3005, 3011, 3044, 3046, 3058, 3104, 3114, 3118, 3133, 3151, 3178, 3237, 3464, 3481, 3483, 3562, 3602, 3603
Zero-point energy: 8.218 eV
Entropy at 298.15 K (vibrations below 60 cm^-1 counted as 60): 529.5 J/(mol K)
Rotational constants (GHz): 0.751, 0.388, 0.310

## C=C[C@H](C)[C@]1(O)C[C@H](C=O)O[C@@](N)(NN)C1, C10H19N3O3

Frequencies (harmonic, cm-1): 41, 50, 75, 94, 107, 129, 140, 180, 209, 229, 245, 262, 269, 277, 292, 323, 340, 347, 367, 385, 408, 412, 433, 489, 525, 552, 607, 633, 637, 659, 738, 808, 814, 863, 873, 888, 894, 918, 932, 933, 974, 986, 1005, 1016, 1031, 1054, 1089, 1096, 1103, 1124, 1132, 1141, 1161, 1190, 1212, 1224, 1264, 1278, 1297, 1312, 1328, 1337, 1339, 1352, 1366, 1371, 1389, 1405, 1409, 1454, 1460, 1463, 1479, 1489, 1508, 1511, 1656, 1662, 1690, 1788, 2938, 3024, 3031, 3046, 3050, 3062, 3120, 3121, 3131, 3137, 3146, 3163, 3231, 3432, 3480, 3496, 3590, 3603, 3656
Zero-point energy: 8.182 eV
Entropy at 298.15 K (vibrations below 60 cm^-1 counted as 60): 542.5 J/(mol K)
Rotational constants (GHz): 0.611, 0.464, 0.310

## C=C[C@H](C)[C@H]1C[C@@](C)(NC(C)=O)C[C@H]1NC(=O)Nc1ccccc1, C19H27N3O2

Frequencies (harmonic, cm-1): 22, 26, 38, 54, 62, 68, 76, 80, 91, 104, 113, 147, 165, 172, 196, 230, 249, 258, 279, 285, 295, 323, 326, 347, 357, 370, 389, 407, 416, 435, 441, 474, 476, 490, 499, 567, 607, 621, 626, 642, 646, 654, 670, 706, 710, 748, 768, 778, 806, 826, 849, 859, 885, 899, 926, 928, 932, 950, 979, 983, 985, 1001, 1001, 1008, 1017, 1028, 1039, 1041, 1047, 1052, 1056, 1061, 1078, 1102, 1114, 1120, 1166, 1171, 1197, 1200, 1213, 1237, 1244, 1259, 1267, 1286, 1297, 1310, 1316, 1323, 1325, 1328, 1336, 1350, 1358, 1375, 1393, 1405, 1408, 1413, 1420, 1441, 1463, 1478, 1484, 1494, 1495, 1504, 1506, 1507, 1509, 1521, 1539, 1557, 1572, 1636, 1655, 1684, 1726, 1732, 2986, 3007, 3028, 3028, 3049, 3056, 3058, 3102, 3104, 3107, 3118, 3121, 3126, 3129, 3132, 3139, 3149, 3156, 3175, 3184, 3193, 3202, 3209, 3223, 3525, 3632, 3641
Zero-point energy: 11.950 eV
Entropy at 298.15 K (vibrations below 60 cm^-1 counted as 60): 685.4 J/(mol K)
Rotational constants (GHz): 0.293, 0.215, 0.158